# Enthalpies of isomers of C11H20O2, computed (gas phase, 298.15 K, ±0.02 eV)

{"isomer": "CC(C)/C(O)=C/C(=O)CC(C)(C)C", "enthalpy_above_the_lowest_of_these_ev": 0.000}
{"isomer": "C=CCC[C@@H](C)OC(=O)CC(C)C", "enthalpy_above_the_lowest_of_these_ev": 0.367}
{"isomer": "CC(C)CC(=O)O[C@@H](C)CC1CC1", "enthalpy_above_the_lowest_of_these_ev": 0.626}
{"isomer": "CC(C)(C)CC(=O)OCC1CCC1", "enthalpy_above_the_lowest_of_these_ev": 0.640}
{"isomer": "C=C[C@@H](O/C=C\\CCO)C(C)(C)C", "enthalpy_above_the_lowest_of_these_ev": 1.861}
{"isomer": "C=C[C@@H](COC)O/C=C/C(C)(C)C", "enthalpy_above_the_lowest_of_these_ev": 2.424}
{"isomer": "C=CCC(CC1CCC1)(OC)OC", "enthalpy_above_the_lowest_of_these_ev": 2.509}
{"isomer": "C#CCCC(OC)(OC)C(C)(C)C", "enthalpy_above_the_lowest_of_these_ev": 2.932}